# Isomers, calculated (gas phase, 298.15 K)

## C13H20N4O2 (±0.3 kcal/mol)

| isomer | relative enthalpy (kcal/mol) |
| --- | --- |
| CC(=O)N[C@@H]1CCCC[C@@H]1CC(=O)c1cn(C)nn1 | 3.1 |
| CC(=O)N[C@@H]1CCCC[C@H]1CC(=O)c1cn(C)nn1 | 0.0 |

## C10H12O (±0.2 kcal/mol)

| isomer | relative enthalpy (kcal/mol) |
| --- | --- |
| C=CCC/C=C\c1ccco1 | 1.6 |
| C=CCC/C=C/c1ccco1 | 0.0 |

## C14H20F3N3O3 (±0.3 kcal/mol)

| isomer | relative enthalpy (kcal/mol) |
| --- | --- |
| CC(=O)[C@@]1(OC(F)(F)F)CCNCC[C@@H](COc2cn[nH]c2)C1 | 1.1 |
| CC(=O)[C@@]1(OC(F)(F)F)CCNCC[C@H](COc2cn[nH]c2)C1 | 0.0 |

## C10H18S (±0.2 kcal/mol)

| isomer | relative enthalpy (kcal/mol) |
| --- | --- |
| CS[C@@H]1CCC[C@@H](C2CC2)C1 | 1.5 |
| CS[C@@H]1CCC[C@H](C2CC2)C1 | 0.0 |

## C9H9N9O3S2 (±0.3 kcal/mol)

| isomer | relative enthalpy (kcal/mol) |
| --- | --- |
| O=S(=O)(NCCO)c1nnc2n[nH]cc2c1/C=N\c1nnns1 | 4.2 |
| O=S(=O)(NCCO)c1nnc2n[nH]cc2c1/C=N/c1nnns1 | 0.0 |

## C10H11Cl2NO2 (±0.7 kcal/mol)

| isomer | relative enthalpy (kcal/mol) |
| --- | --- |
| O=[N+]([O-])c1ccc([C@@H](Cl)CCCCl)cc1 | 1.5 |
| O=[N+]([O-])c1ccc(CC[C@@H](Cl)CCl)cc1 | 0.0 |

## C12H14 (±0.2 kcal/mol)

| isomer | relative enthalpy (kcal/mol) |
| --- | --- |
| C=C(/C=C\c1ccccc1)CC | 5.2 |
| C=C(/C=C/c1ccccc1)CC | 0.0 |

## C9H13NS2 (±0.5 kcal/mol)

| isomer | relative enthalpy (kcal/mol) |
| --- | --- |
| C[C@@H](c1ccsc1)[C@H]1CSCN1 | 9.8 |
| CC(C)(C)c1nc2c(s1)CCS2 | 0.0 |